# Reaction enthalpies from bond strengths, computed (gas phase, 298.15 K, bond dissociation enthalpies in kJ/mol, machine-learned potential, ±2 kJ/mol)

CC(C)(C)c1ccc(Br)o1 + CCl (chloromethane) → Cc1ccc(Br)o1 + CC(C)(C)Cl
Broken: C-C in CC(C)(C)c1ccc(Br)o1 463.1, C-Cl in CCl (chloromethane) 349.7
Formed: C-C in Cc1ccc(Br)o1 476.2, C-Cl in CC(C)(C)Cl 357.3
ΔH = 812.8 - 833.5 = -20.7 kJ/mol

CC(C)(C)c1ccc(N=[N+]=[N-])o1 + F (hydrogen fluoride) → CF (fluoromethane) + CC(C)c1ccc(N=[N+]=[N-])o1
Broken: C-C in CC(C)(C)c1ccc(N=[N+]=[N-])o1 305.4, F-H in F (hydrogen fluoride) 570.3
Formed: C-F in CF (fluoromethane) 461.5, C-H in CC(C)c1ccc(N=[N+]=[N-])o1 344.1
ΔH = 875.7 - 805.6 = 70.1 kJ/mol